# Hydrolysis of the C(=O)-O bond with O by substituent, calculated (gas phase, 298.15 K, machine-learned potential, ±0.6 kcal/mol)

substituent: molecule; product; reaction enthalpy (kcal/mol)
- 2-oxopropyl: CC(=O)CC(C[SiH3])OC(C)=O; CC(=O)CC(O)C[SiH3] + CC(=O)O; 1.1
- methylthio: CSC(C[SiH3])OC(C)=O; CC(=O)O + CSC(O)C[SiH3]; 1.4
- cyano: CC(=O)OC(C#N)C[SiH3]; CC(=O)O + N#CC(O)C[SiH3]; 2.0
- mercapto: CC(=O)OC(S)C[SiH3]; CC(=O)O + OC(S)C[SiH3]; 3.1
- dihydroxyboryl: CC(=O)OC(C[SiH3])B(O)O; CC(=O)O + OB(O)C(O)C[SiH3]; 3.6
- isopropyl: CC(=O)OC(C[SiH3])C(C)C; CC(=O)O + CC(C)C(O)C[SiH3]; 4.2
- H: CC(=O)OCC[SiH3]; CC(=O)O + OCC[SiH3]; 4.6